# Computed vibrations (isolated molecules, harmonic)

## CS(=O)(=O)C/C(O)=C\Br, C4H7BrO3S

Vibrational wavenumbers, cm⁻¹: 36, 64, 156, 180, 202, 226, 280, 290, 352, 393, 442, 460, 487, 568, 583, 716, 766, 794, 810, 906, 926, 977, 992, 1131, 1178, 1210, 1261, 1308, 1356, 1371, 1391, 1441, 1459, 1461, 1712, 3062, 3066, 3152, 3170, 3177, 3240, 3658
Zero-point energy: 302 kJ/mol
Entropy at 298.15 K (vibrations below 60 cm^-1 counted as 60): 422.2 J/(mol K)
Rotational constants (GHz): 1.799, 0.521, 0.449

## CS(=O)(=O)C/C(O)=C/C1CC1, C7H12O3S

Vibrational wavenumbers, cm⁻¹: 38, 53, 71, 117, 160, 186, 215, 254, 284, 322, 359, 382, 423, 466, 515, 549, 593, 650, 710, 777, 800, 823, 836, 882, 904, 916, 920, 976, 983, 1001, 1051, 1076, 1139, 1141, 1149, 1191, 1206, 1223, 1242, 1274, 1328, 1354, 1370, 1389, 1434, 1449, 1458, 1464, 1474, 1515, 1756, 3051, 3062, 3139, 3143, 3148, 3169, 3171, 3176, 3201, 3230, 3245, 3682
Zero-point energy: 492 kJ/mol
Entropy at 298.15 K (vibrations below 60 cm^-1 counted as 60): 453.0 J/(mol K)
Rotational constants (GHz): 2.388, 0.445, 0.427

## CS(=O)(=O)C/C(O)=C\C1CC1, C7H12O3S

Vibrational wavenumbers, cm⁻¹: 36, 61, 75, 138, 148, 187, 214, 263, 284, 325, 361, 403, 456, 473, 489, 560, 562, 593, 716, 787, 814, 819, 839, 866, 889, 919, 940, 977, 992, 1033, 1058, 1086, 1130, 1135, 1155, 1184, 1208, 1232, 1257, 1264, 1303, 1353, 1374, 1385, 1433, 1447, 1460, 1464, 1472, 1513, 1739, 3058, 3061, 3127, 3142, 3150, 3153, 3165, 3170, 3175, 3230, 3245, 3689
Zero-point energy: 492 kJ/mol
Entropy at 298.15 K (vibrations below 60 cm^-1 counted as 60): 450.7 J/(mol K)
Rotational constants (GHz): 1.747, 0.582, 0.509

## CS(=O)(=O)C/C(O)=C/S, C4H8O3S2

Vibrational wavenumbers, cm⁻¹: 52, 60, 145, 194, 211, 245, 257, 276, 287, 347, 375, 463, 508, 535, 593, 635, 706, 755, 779, 820, 908, 935, 977, 991, 993, 1140, 1168, 1205, 1272, 1349, 1358, 1376, 1391, 1436, 1458, 1463, 1720, 2713, 3050, 3061, 3140, 3170, 3174, 3217, 3660
Zero-point energy: 326 kJ/mol
Entropy at 298.15 K (vibrations below 60 cm^-1 counted as 60): 421.6 J/(mol K)
Rotational constants (GHz): 2.895, 0.583, 0.561

## CS(=O)(=O)C/C(O)=C\S, C4H8O3S2

Vibrational wavenumbers, cm⁻¹: 38, 69, 163, 182, 191, 208, 223, 283, 306, 361, 441, 446, 471, 493, 568, 585, 717, 806, 812, 831, 920, 941, 956, 976, 993, 1132, 1182, 1229, 1262, 1306, 1355, 1375, 1400, 1441, 1460, 1462, 1704, 2679, 3060, 3061, 3147, 3170, 3175, 3195, 3666
Zero-point energy: 326 kJ/mol
Entropy at 298.15 K (vibrations below 60 cm^-1 counted as 60): 422.1 J/(mol K)
Rotational constants (GHz): 1.939, 0.786, 0.650

## CS(=O)(=O)C/C(O)=C/c1ccc(Cl)cc1, C10H11ClO3S

Vibrational wavenumbers, cm⁻¹: 28, 34, 56, 73, 104, 174, 194, 203, 216, 270, 290, 306, 354, 356, 386, 416, 423, 466, 496, 522, 564, 613, 638, 648, 711, 725, 730, 800, 822, 845, 854, 866, 917, 932, 966, 977, 990, 991, 1034, 1122, 1129, 1139, 1168, 1202, 1205, 1235, 1272, 1308, 1338, 1355, 1368, 1404, 1416, 1435, 1449, 1458, 1462, 1531, 1609, 1642, 1735, 3050, 3061, 3144, 3170, 3174, 3175, 3179, 3207, 3212, 3246, 3637
Zero-point energy: 516 kJ/mol
Entropy at 298.15 K (vibrations below 60 cm^-1 counted as 60): 508.5 J/(mol K)
Rotational constants (GHz): 1.751, 0.159, 0.155